Heats of reaction (calculated, isolated molecules, 298.15 K, ±0.6 kcal/mol)

reaction: reaction enthalpy (kcal/mol); Gibbs energy of reaction (kcal/mol)
- COC1(C)CCS1 + ClCl ⇌ CC1(OCCl)CCS1 + Cl: -31.0; -30.4
- COC1(C)CCS1 + ClCl ⇌ COC1(CCl)CCS1 + Cl: -28.2; -27.7
- C#CCC(CCC)N=O + [H][H] ⇌ C=CCC(CCC)N=O: -40.4; -32.3
- C#CCC(CCC)N=O + ClCl ⇌ C#CCC(CC(C)Cl)N=O + Cl: -31.1; -30.6